Proton affinities of CCCOC(=O)C(N)CO (computed, gas phase, 298.15 K, from a machine-learned potential, ±2 kJ/mol)

ion formed: atom | proton affinity (kJ/mol)
CCCOC(=O)C([NH3+])CO: N | 933.0
CCCOC(=[OH+])C(N)CO: O | 895.6